## Vibrations of COC(=O)[C@H]1SN[C@@H]2CC[C@@H](C(=O)O)N(C#CNC(C)=O)[C@H]21, C13H17N3O5S, calculated (gas phase, harmonic)

Frequencies (harmonic, cm-1): 25, 27, 36, 44, 52, 70, 76, 81, 96, 116, 142, 152, 160, 173, 185, 214, 250, 284, 289, 304, 317, 327, 348, 369, 392, 414, 436, 465, 480, 514, 528, 540, 563, 595, 600, 613, 619, 682, 710, 726, 748, 754, 789, 825, 840, 874, 881, 905, 940, 961, 991, 1030, 1031, 1042, 1070, 1085, 1106, 1122, 1142, 1157, 1167, 1181, 1184, 1200, 1220, 1225, 1249, 1281, 1298, 1300, 1308, 1334, 1336, 1348, 1360, 1381, 1384, 1396, 1397, 1416, 1430, 1439, 1478, 1480, 1482, 1488, 1492, 1497, 1501, 1505, 1783, 1784, 1832, 2326, 2932, 2998, 3021, 3048, 3051, 3066, 3088, 3104, 3110, 3120, 3132, 3150, 3176, 3182, 3464, 3606, 3766
Zero-point energy: 192.7 kcal/mol
Entropy at 298.15 K (vibrations below 60 cm^-1 counted as 60): 656.3 J/(mol K)
Rotational constants (GHz): 0.322, 0.223, 0.161